Isomers, computed (isolated molecules, 298.15 K, from a machine-learned potential, ±1.2 kJ/mol)

**C12H19F3O6S2**

isomer	relative enthalpy (kJ/mol)
C[C@@]1(S(C)(=O)=O)CC[C@@H]2O[C@@H](OC(F)(F)F)C[C@]2(S(C)(=O)=O)C1	0.0
C[C@@]1(S(C)(=O)=O)CC[C@H]2O[C@@H](OC(F)(F)F)C[C@@]2(S(C)(=O)=O)C1	1.7
C[C@@]1(S(C)(=O)=O)CC[C@@H]2O[C@H](OC(F)(F)F)C[C@]2(S(C)(=O)=O)C1	4.4
C[C@@]1(S(C)(=O)=O)CC[C@H]2O[C@@H](OC(F)(F)F)C[C@]2(S(C)(=O)=O)C1	35.6

**C4H4BrNO4**

isomer	relative enthalpy (kJ/mol)
O=C(O)CC(=O)O/N=C\Br	0.0
O=C(O)CC(=O)O/N=C/Br	7.1

**C4H8F3NO2S**

isomer	relative enthalpy (kJ/mol)
C[S@@](=O)[C@](N)(O)CC(F)(F)F	0.0
C[S@@](=O)[C@@](N)(O)CC(F)(F)F	3.6

**C16H27N3O3**

isomer	relative enthalpy (kJ/mol)
c1noc([C@@H](CC[C@H]2CCCCN2)O[C@H]2CCCCOC2)n1	0.0
c1noc([C@@H](CC[C@H]2CCCCN2)O[C@@H]2CCCCOC2)n1	3.2
c1noc([C@@H](CC[C@@H]2CCCCN2)O[C@H]2CCCCOC2)n1	8.5
c1noc([C@@H](CC[C@@H]2CCCCN2)O[C@@H]2CCCCOC2)n1	16.6

**C4H6N2O4S**

isomer	relative enthalpy (kJ/mol)
CSCC(=O)O/N=C/[N+](=O)[O-]	0.0
CSCC(=O)O/N=C\[N+](=O)[O-]	6.8

**C5H12N2Si**

isomer	relative enthalpy (kJ/mol)
C[Si](C)(C)CN=C=N	0.0
CC(=[N+]=[N-])[Si](C)(C)C	63.2
N#CC[C@@H](CN)C[SiH3]	75.6
N#CCC[C@@H]([SiH3])CN	85.8
C[Si](C)(C)CC=[N+]=[N-]	91.4
CN(C)[C@@H](C#N)C[SiH3]	120.6

**C10H12N6OS**

isomer	relative enthalpy (kJ/mol)
NN[C@@H](Nc1ccc(/C=N/O)cn1)c1ccns1	0.0
NN[C@@H](Nc1ccc(/C=N\O)cn1)c1ccns1	7.1

**C9H20BrN7O2**

isomer	relative enthalpy (kJ/mol)
CCOC[C@@](C)([C@@H](N)Br)n1nnnc1C(N)(N)OC	0.0
CCOC[C@@](C)([C@H](N)Br)n1nnnc1C(N)(N)OC	11.2